A distorted molecule: computed positions (Å) and forces (eV/Å, ±0.009); atoms in the order of the SMILES, hydrogens last

# C[S@](=O)CC(=O)/C=C\S(C)(=O)=O

Energy above the relaxed shape: 0.539 eV

atom x y z Fx Fy Fz
C1 -3.473 -0.875 -0.323 1.137 0.557 -1.289
S2 -2.915 0.460 0.778 -1.183 -1.694 0.728
O3 -2.766 1.663 -0.029 0.434 1.050 -0.842
C4 -1.287 -0.226 1.116 0.998 2.040 1.667
C5 -0.414 -0.085 -0.090 0.331 -4.101 -0.967
O6 -0.300 -1.078 -0.851 -0.163 2.159 1.136
C7 0.258 1.166 -0.403 -2.485 1.410 -0.901
C8 1.510 1.474 -0.222 1.407 -0.734 0.464
S9 2.575 0.309 0.600 -1.235 -0.902 -1.000
C10 3.163 -0.767 -0.692 -1.644 2.973 -1.733
O11 1.758 -0.447 1.508 -0.009 -0.051 -0.118
O12 3.686 1.024 1.065 1.731 1.233 0.958
H13 -3.557 -1.798 0.225 0.004 -0.279 0.259
H14 -2.730 -0.988 -1.184 -1.034 0.146 1.170
H15 -4.443 -0.560 -0.698 -0.012 -0.010 -0.020
H16 -1.350 -1.231 1.531 -0.023 -0.032 -0.431
H17 -0.892 0.460 1.950 -0.462 -0.959 -1.149
H18 -0.484 1.881 -0.840 0.811 -0.385 0.323
H19 1.968 2.389 -0.516 0.209 0.505 -0.138
H20 2.298 -1.214 -1.148 -0.298 -0.486 -0.067
H21 3.656 -0.122 -1.467 -0.230 -0.635 0.892
H22 3.800 -1.427 -0.245 1.716 -1.804 1.058